Conformers of C#CCC(=S)CSC (calculated, isolated molecules, atoms numbered as in the SMILES, hydrogens last, from a machine-learned potential, ±0.4 kJ/mol)

conformer	shape	energy above the lowest (kJ/mol)
1	C2-C3-C4-S5 122°; C3-C4-C6-S7 -75°; C4-C6-S7-C8 -73°	0.00
2	C2-C3-C4-S5 -71°; C3-C4-C6-S7 -60°; C4-C6-S7-C8 -61°	8.07
3	C2-C3-C4-S5 -125°; C3-C4-C6-S7 66°; C4-C6-S7-C8 -98°	8.28
4	C2-C3-C4-S5 -113°; C3-C4-C6-S7 -170°; C4-C6-S7-C8 70°	14.89
5	C2-C3-C4-S5 121°; C3-C4-C6-S7 -104°; C4-C6-S7-C8 65°	16.72